Enthalpies of isomers of C7H10N2O, computed (gas phase, 298.15 K, ±1.9 kJ/mol)

isomer,ΔH relative to the lowest isomer listed (kJ/mol)
C[C@](N)(O)c1ccncc1,0.0
CN(C)/C=C/C(=O)CC#N,98.6
CC#CC[C@](N)(O)CC#N,152.4
C#CC[C@](N)(O)CCC#N,168.2
C#CCC[C@](N)(O)CC#N,171.5